# Enthalpies of isomers, calculated (isolated molecules, 298.15 K)

## C15H30N2O (±3 kJ/mol)

isomer: relative enthalpy (kJ/mol)
CO[C@]12C[C@H]1[C@](C)(C(C)(C)C)C[C@H](N)[C@H]2[C@@H](C)N: 165
CC(=O)N[C@H]1CC[C@@H](C(C)(C)C)[C@H](C(C)(C)C)N1: 0
COCC(C)(C)[C@H]1C[C@H]2CCC[C@H](N(C)C)[C@]21N: 220
CC[C@H]1CC[C@](N)(C(C)C)[C@@]2(OC)CCC[C@H]2N1: 120

## C7H12O2Si (±0.8 kJ/mol)

C=C[C@H]([SiH3])OC/C=C/C=O: 0
C=C[C@H]([SiH3])OC/C=C\C=O: 9

## C8H12O (±0.8 kJ/mol)

C=CC/C=C\CC(C)=O: 3
C=CC/C=C/CC(C)=O: 0

## C12H17N7O4S (±1.4 kJ/mol)

O=C(Nc1nnon1)[C@H]1CCC[C@H](O[C@H](CO)c2csnn2)NC1: 5
O=C(Nc1nnon1)[C@H]1CCC[C@H](O[C@@H](CO)c2csnn2)NC1: 0
O=C(Nc1nnon1)[C@H]1CCC[C@@H](O[C@H](CO)c2csnn2)NC1: 6
O=C(Nc1nnon1)[C@H]1CCC[C@@H](O[C@@H](CO)c2csnn2)NC1: 5

## C12H18F3N5O3 (±1.4 kJ/mol)

CC(C)(CNC(=O)N[C@H]1CCC[C@H]1C(F)(F)F)Oc1nnno1: 3
CC(C)(CNC(=O)N[C@H]1CCC[C@@H]1C(F)(F)F)Oc1nnno1: 0

## C10H9BrO3 (±3 kJ/mol)

CC(=O)COC(=O)c1cccc(Br)c1: 10
CC(=O)c1cccc(C(=O)OCBr)c1: 0
COC(=O)CC(=O)c1cccc(Br)c1: 20

## C11H18N6O5S (±1.4 kJ/mol)

CN1[C@H](CO)C[C@H](S(N)(=O)=O)C[C@@]1(Cc1nccnn1)[N+](=O)[O-]: 0
CN1[C@H](CO)C[C@@H](S(N)(=O)=O)C[C@]1(Cc1nccnn1)[N+](=O)[O-]: 10
CN1[C@H](CO)C[C@H](S(N)(=O)=O)C[C@]1(Cc1nccnn1)[N+](=O)[O-]: 16

## C17H23NO (±1.2 kJ/mol)

O=C(c1ccccc1)[C@H]1CCCC[C@@H]2NCCC[C@@H]21: 1
O=C(c1ccccc1)[C@H]1CCCC[C@@H]2NCCC[C@H]21: 0
O=C(c1ccccc1)[C@H]1CCCC[C@H]2NCCC[C@H]21: 11
O=C(c1ccccc1)[C@H]1CCCC[C@H]2NCCC[C@@H]21: 9